Calculated reaction enthalpies from bond strengths (isolated molecules, 298.15 K, bond dissociation enthalpies in kcal/mol, from a machine-learned potential, ±0.5 kcal/mol):

C=CC(=C)OC(C)=O + O → CC(=O)O + C=CC(=C)O; broken C-O in C=CC(=C)OC(C)=O 73.5, O-H in O 118.6; formed C-O in CC(=O)O 109.3, O-H in C=CC(=C)O 86.4; ΔH 192.1 - 195.7 = -3.6 kcal/mol

C=CC(Br)CO + ClCl → C=CC(Cl)Br + OCCl; broken C-C in C=CC(Br)CO 74.2, Cl-Cl in ClCl 57.8; formed C-Cl in C=CC(Cl)Br 66.0, C-Cl in OCCl 83.2; ΔH 132.0 - 149.2 = -17.2 kcal/mol

CC(=O)OC1CCCCC1S + S → CC(=O)OS + SC1CCCCC1; broken O-C in CC(=O)OC1CCCCC1S 89.9, S-H in S 90.9; formed O-S in CC(=O)OS 61.0, C-H in SC1CCCCC1 98.8; ΔH 180.8 - 159.8 = 21.0 kcal/mol